Bond dissociation enthalpies, calculated (isolated molecules, 298.15 K, some bonds left out, ±0.5 kcal/mol):

NC1CCCS1:

| bond | radicals formed | bond dissociation enthalpy (kcal/mol) |
| --- | --- | --- |
| C-N | [NH2] + [CH]1CCCS1 | 79.8 |
| N-H | [NH]C1CCCS1 + [H] | 98.9 |
| C-H | N[C]1CCCS1 + [H] | 90.7 |
| C-H | NC1[CH]CCS1 + [H] | 98.8 |
| C-H | NC1C[CH]CS1 + [H] | 98.1 |
| C-H | NC1CC[CH]S1 + [H] | 91.2 |

CSC(C)C[N+](=O)[O-]:

| bond | radicals formed | bond dissociation enthalpy (kcal/mol) |
| --- | --- | --- |
| C-S | [CH3] + CC([S])C[N+](=O)[O-] | 74.6 |
| C-S | C[S] + C[CH]C[N+](=O)[O-] | 71.4 |
| C-C | CS[CH]C[N+](=O)[O-] + [CH3] | 82.0 |
| C-C | C[CH]SC + [CH2][N+](=O)[O-] | 83.1 |
| C-H | [CH2]SC(C)C[N+](=O)[O-] + [H] | 93.8 |
| C-H | CS[C](C)C[N+](=O)[O-] + [H] | 90.5 |
| C-H | [CH2]C(C[N+](=O)[O-])SC + [H] | 101.6 |
| C-H | CSC(C)[CH][N+](=O)[O-] + [H] | 95.1 |
| C-N | [CH2]C(C)SC + O=[N+][O-] | 60.6 |

C=CC(CCl)SC#N:

| bond | radicals formed | bond dissociation enthalpy (kcal/mol) |
| --- | --- | --- |
| C-C | [CH]=C + N#CS[CH]CCl | 95.7 |
| C-C | C=C[CH]SC#N + [CH2]Cl | 71.9 |
| C-Cl | [CH2]C(C=C)SC#N + [Cl] | 82.5 |
| C-S | C=C[CH]CCl + N#C[S] | 56.0 |
| C-S | C=CC([S])CCl + [C]#N | 101.4 |
| C-H | [CH]=CC(CCl)SC#N + [H] | 111.7 |
| C-H | C=[C]C(CCl)SC#N + [H] | 108.3 |
| C-H | C=C[C](CCl)SC#N + [H] | 83.9 |
| C-H | C=CC([CH]Cl)SC#N + [H] | 96.6 |

COC(=O)C(N)CCF:

| bond | radicals formed | bond dissociation enthalpy (kcal/mol) |
| --- | --- | --- |
| C-O | C[O] + NC([C]=O)CCF | 99.9 |
| C-C | CO[C]=O + N[CH]CCF | 86.0 |
| C-N | COC(=O)[CH]CCF + [NH2] | 81.1 |
| C-C | COC(=O)[CH]N + [CH2]CF | 72.2 |
| C-C | [CH2]C(N)C(=O)OC + [CH2]F | 93.2 |
| C-F | [CH2]CC(N)C(=O)OC + [F] | 113.6 |
| C-H | [CH2]OC(=O)C(N)CCF + [H] | 99.5 |
| C-H | COC(=O)[C](N)CCF + [H] | 78.8 |
| N-H | COC(=O)C([NH])CCF + [H] | 102.5 |
| C-H | COC(=O)C(N)[CH]CF + [H] | 102.0 |
| C-H | COC(=O)C(N)C[CH]F + [H] | 100.2 |

C=Cc1cc(CC)cs1:

| bond | radicals formed | bond dissociation enthalpy (kcal/mol) |
| --- | --- | --- |
| C-C | [CH]=C + CCc1c[c]sc1 | 121.7 |
| C-C | C=Cc1c[c]cs1 + [CH2]C | 105.0 |
| C-C | [CH2]c1csc(C=C)c1 + [CH3] | 77.5 |
| C-H | [CH]=Cc1cc(CC)cs1 + [H] | 111.7 |
| C-H | C=[C]c1cc(CC)cs1 + [H] | 102.0 |
| C-H | C=Cc1[c]c(CC)cs1 + [H] | 115.2 |
| C-H | C=Cc1cc([CH]C)cs1 + [H] | 87.8 |
| C-H | [CH2]Cc1csc(C=C)c1 + [H] | 101.5 |
| C-H | C=Cc1cc(CC)[c]s1 + [H] | 117.5 |

CC(=O)Nc1cnns1:

| bond | radicals formed | bond dissociation enthalpy (kcal/mol) |
| --- | --- | --- |
| C-C | [CH3] + O=[C]Nc1cnns1 | 91.8 |
| C-N | C[C]=O + [NH]c1cnns1 | 82.6 |
| C-N | CC([NH])=O + [c]1cnns1 | 114.5 |
| C-H | [CH2]C(=O)Nc1cnns1 + [H] | 97.9 |
| N-H | CC(=O)[N]c1cnns1 + [H] | 93.3 |
| C-H | CC(=O)Nc1[c]nns1 + [H] | 116.3 |

CCNS(=O)(=O)CF:

| bond | radicals formed | bond dissociation enthalpy (kcal/mol) |
| --- | --- | --- |
| C-C | [CH3] + [CH2]NS(=O)(=O)CF | 85.7 |
| C-N | [CH2]C + [NH]S(=O)(=O)CF | 91.8 |
| N-S | CC[NH] + O=[S](=O)CF | 76.4 |
| C-S | CCN[S](=O)=O + [CH2]F | 70.0 |
| C-F | [CH2]S(=O)(=O)NCC + [F] | 109.1 |
| C-H | [CH2]CNS(=O)(=O)CF + [H] | 102.3 |
| C-H | C[CH]NS(=O)(=O)CF + [H] | 94.2 |
| N-H | CC[N]S(=O)(=O)CF + [H] | 101.6 |
| C-H | CCNS(=O)(=O)[CH]F + [H] | 100.6 |